Calculated positions (bohr) and forces (hartree/bohr, ±0.00018), a distorted molecule. Atoms in the order of the SMILES, hydrogens last

# CC/C=C\COC

Energy above the relaxed shape: 0.0103 hartree

19
positions, forces
C -4.490 0.861 -0.128 0.0008 -0.0235 0.0330
C -2.246 1.851 1.420 0.0144 0.0109 -0.0294
C -0.722 -0.200 2.622 -0.0437 0.0028 0.0044
C 1.616 -0.826 2.163 0.0408 -0.0188 0.0004
C 3.423 0.411 0.395 0.0320 0.0062 0.0018
O 4.424 -1.250 -1.529 -0.0185 0.0119 0.0145
C 2.494 -1.831 -3.237 0.0312 -0.0230 -0.0496
H -5.659 2.327 -0.852 -0.0071 0.0124 -0.0064
H -3.829 -0.339 -1.607 0.0047 -0.0054 -0.0151
H -5.680 -0.397 1.083 0.0064 0.0113 -0.0074
H -1.026 3.049 0.131 -0.0137 -0.0118 0.0167
H -2.951 3.045 2.889 -0.0042 0.0113 0.0095
H -1.819 -1.338 3.959 0.0061 0.0027 -0.0018
H 2.438 -2.406 3.211 -0.0032 0.0030 -0.0035
H 5.180 1.019 1.386 -0.0152 -0.0039 -0.0013
H 2.633 2.111 -0.457 -0.0020 -0.0010 -0.0044
H 3.406 -3.093 -4.746 -0.0130 0.0180 0.0206
H 0.980 -2.902 -2.470 -0.0154 -0.0074 0.0139
H 1.755 -0.187 -4.244 -0.0002 0.0043 0.0041